# Computed conformers of C=Cc1nccc(SC)n1 (gas phase, atoms numbered as in the SMILES, hydrogens last, ±0.1 kcal/mol)

| conformer | shape | relative energy (kcal/mol) |
| --- | --- | --- |
| 1 | C1-C2-C3-N4 -180°; C6-C7-S8-C9 179° | 0.00 |
| 2 | C1-C2-C3-N4 0°; C6-C7-S8-C9 180° | 0.18 |